Calculated electron affinities of radicals (isolated molecules, 298.15 K, ±0.03 eV):

| radical | anion | electron affinity (eV) |
| --- | --- | --- |
| C[Si](C)(C)C1C[N]CO1 | C[Si](C)(C)C1C[N-]CO1 | 1.139 |
| C[Si](C)(C)C1COCCC1[NH] | C[Si](C)(C)C1COCCC1[NH-] | 1.334 |
| C[Si](C)(C)C1CSc2cnsc2C1[N]OC(N)=O | C[Si](C)(C)C1CSc2cnsc2C1[N-]OC(N)=O | 2.275 |
| C[Si](C)(C)C1CSc2cnsc2C1NOC([NH])=O | C[Si](C)(C)C1CSc2cnsc2C1NOC([NH-])=O | 3.518 |